# Conformers, calculated (isolated molecules, atoms numbered as in the SMILES, hydrogens last, from a machine-learned potential, ±0.4 kJ/mol)

## OCN1CCO[C@H](C2CC2)C1

conformer	shape	energy above the lowest (kJ/mol)
1	H12-O1-C2-N3 55°; O1-C2-N3-C4 69°; O6-C7-C8-C9 70°; C2 on N3 equatorial; C8 on C7 axial	0.00
2	H12-O1-C2-N3 -180°; O1-C2-N3-C4 -63°; O6-C7-C8-C9 70°; C2 on N3 equatorial; C8 on C7 axial	4.59
3	H12-O1-C2-N3 -48°; O1-C2-N3-C4 160°; O6-C7-C8-C9 35°; C2 on N3 axial; C8 on C7 equatorial	6.09
4	H12-O1-C2-N3 54°; O1-C2-N3-C4 69°; O6-C7-C8-C9 -177°; C2 on N3 equatorial; C8 on C7 axial	8.49
5	H12-O1-C2-N3 -178°; O1-C2-N3-C4 -68°; O6-C7-C8-C9 -71°; C2 on N3 axial; C8 on C7 equatorial	14.96

## OCN1CCO[C@H](O)C1

conformer	shape	energy above the lowest (kJ/mol)
1	H10-O1-C2-N3 77°; O1-C2-N3-C4 -66°; O6-C7-O8-H18 -89°; C2 on N3 equatorial; O8 on C7 axial; hydrogen bond O8-H···N3 2.29 Å	0.00
2	H10-O1-C2-N3 75°; O1-C2-N3-C4 60°; O6-C7-O8-H18 53°; C2 on N3 equatorial; O8 on C7 equatorial	4.26
3	H10-O1-C2-N3 -55°; O1-C2-N3-C4 -69°; O6-C7-O8-H18 53°; C2 on N3 equatorial; O8 on C7 equatorial	4.55
4	H10-O1-C2-N3 55°; O1-C2-N3-C4 68°; O6-C7-O8-H18 58°; C2 on N3 equatorial; O8 on C7 axial	5.98
5	H10-O1-C2-N3 54°; O1-C2-N3-C4 -168°; O6-C7-O8-H18 54°; C2 on N3 equatorial; O8 on C7 equatorial	6.05

## OCN1CCOCC1

conformer	shape	energy above the lowest (kJ/mol)
1	H9-O1-C2-N3 -54°; O1-C2-N3-C4 -68°; C2 on N3 equatorial	0.00
2	H9-O1-C2-N3 180°; O1-C2-N3-C4 -63°; C2 on N3 equatorial	4.44
3	H9-O1-C2-N3 151°; O1-C2-N3-C4 -69°; C2 on N3 equatorial	12.22
4	H9-O1-C2-N3 49°; O1-C2-N3-C4 73°; C2 on N3 axial	12.87
5	H9-O1-C2-N3 -179°; O1-C2-N3-C4 -67°; C2 on N3 axial	13.74

## ON1CCO[C@H](Br)C1

conformer	shape	energy above the lowest (kJ/mol)
1	H9-O1-N2-C3 -122°; O1 on N2 equatorial; Br7 on C6 equatorial	0.00
2	H9-O1-N2-C3 -121°; O1 on N2 axial; Br7 on C6 axial	2.26
3	H9-O1-N2-C3 120°	10.28
4	H9-O1-N2-C3 -121°	23.37

## ON1CCO[C@H](F)C1

conformer	shape	energy above the lowest (kJ/mol)
1	H9-O1-N2-C3 -120°; O1 on N2 axial; F7 on C6 axial	0.00
2	H9-O1-N2-C3 76°; O1 on N2 axial; F7 on C6 axial	3.82
3	H9-O1-N2-C3 121°	12.76
4	H9-O1-N2-C3 123°	13.41
5	H9-O1-N2-C3 61°	18.10

## ON1CCO[C@H](S)C1

conformer	shape	energy above the lowest (kJ/mol)
1	H9-O1-N2-C3 123°; O5-C6-S7-H15 -91°; O1 on N2 equatorial; S7 on C6 axial	0.00
2	H9-O1-N2-C3 122°; O5-C6-S7-H15 74°; O1 on N2 equatorial; S7 on C6 axial	1.49
3	H9-O1-N2-C3 -124°; O5-C6-S7-H15 69°; O1 on N2 equatorial; S7 on C6 equatorial	5.75
4	H9-O1-N2-C3 123°; O5-C6-S7-H15 -68°; O1 on N2 axial; S7 on C6 equatorial	7.00
5	H9-O1-N2-C3 122°; O5-C6-S7-H15 70°; O1 on N2 axial; S7 on C6 equatorial	9.17